**Geometry (calculated, gas phase, Å, at the energy minimum)**

N#C[C@@]1(OC(F)(F)F)c2nonc2[C@H](F)[C@@H]1C=O, C8H3F4N3O3

Rotational constants (GHz): 0.499, 0.449, 0.354

21
C8H3F4N3O3
C -0.09 -2.15 -0.21
C 1.03 -0.18 0.85
C 0.55 1.19 1.39
H 2.67 -0.80 -0.54
N -2.55 -0.18 0.37
N -0.06 -3.30 -0.20
C -0.93 1.01 1.30
C -0.04 -0.68 -0.16
O -3.02 0.80 1.22
O 0.35 -0.14 -1.43
H 0.94 1.40 2.38
C 2.46 -0.18 0.34
F -1.39 -1.12 -2.44
H 1.01 -0.88 1.70
F 0.94 2.20 0.55
O 3.32 0.46 0.89
N -2.01 1.53 1.80
C -1.27 -0.03 0.42
F -1.37 1.02 -2.25
F 0.04 0.06 -3.56
C -0.60 -0.05 -2.41

N#C[C@@]1(S(=O)(=O)N[C@H]2C[C@@H]2Br)Cc2nc(C(=O)c3nnon3)sc21, C11H7BrN6O4S2

Rotational constants (GHz): 0.257, 0.113, 0.089

31
C11H7BrN6O4S2
C 1.25 2.75 -2.28
C 0.45 0.44 0.63
N 0.53 5.95 -3.58
C 0.78 2.06 -1.06
O -2.06 -1.11 0.49
H -1.90 1.24 2.12
H -0.45 1.80 3.01
C 0.82 -0.57 2.93
C -0.13 -0.14 1.91
Br 0.30 -2.78 -2.54
S 1.32 0.41 -0.82
C 0.22 -3.10 0.37
C -0.49 -3.39 -0.92
C 0.15 -4.51 -0.17
C -0.81 1.29 2.12
H 1.07 -4.92 -0.57
N -0.58 4.44 -2.36
N 1.31 4.99 -3.39
O 2.10 2.27 -2.99
H -1.57 -3.30 -0.92
H -0.30 -3.22 2.40
H 1.17 -2.60 0.31
N -0.60 -2.83 1.52
C 0.63 4.06 -2.63
S -1.39 -1.43 1.70
O -2.07 -1.51 2.95
H -0.50 -5.20 0.33
O -0.69 5.64 -2.95
N 1.58 -0.95 3.71
C -0.15 1.64 0.81
N 0.02 2.59 -0.14